Enthalpies of isomers, calculated (gas phase, 298.15 K, ±0.6 kcal/mol)

C6H10N2O

| isomer | relative enthalpy (kcal/mol) |
| --- | --- |
| C[C@H](CO)c1c[nH]cn1 | 0.0 |
| CC(=O)C[C@H](N)CC#N | 2.7 |
| CCc1ncoc1NC | 13.5 |
| CN(C)c1ccc(O)[nH]1 | 20.3 |
| CC(=O)/C=C/C=N/CN | 24.2 |
| CC(=O)NC#CCCN | 34.2 |
| CC(C)C/C(C#N)=N/O | 40.5 |
| CC(C)C[C@H](C#N)N=O | 58.5 |

C8H9F2N5O

| isomer | relative enthalpy (kcal/mol) |
| --- | --- |
| CNc1nnc(C(F)(F)OC)c(N)c1C#N | 0.0 |
| CC(C)C(F)(F)c1n[nH]c(/C(C#N)=N\O)n1 | 23.4 |